**Proton affinities, calculated (isolated molecules, 298.15 K, ±0.02 eV)**

C=CC(OC(C)=N)OC(C)=O

ion formed: atom; proton affinity (eV)
- C=CC(OC(C)=[NH2+])OC(C)=O: N; 10.001
- C=CC(OC(C)=N)OC(C)=[OH+]: O; 8.932

C=CC(OC(C)=N)Oc1ccccc1

- C=CC(OC(C)=[NH2+])Oc1ccccc1: N; 9.998

C=CC(OC(C)=N)P(C)C

- C=CC(OC(C)=N)[PH+](C)C: P; 10.078
- C=CC(OC(C)=[NH2+])P(C)C: N; 9.953
- C=CC([OH+]C(C)=N)P(C)C: O; 8.342